Computed positions (Å) and forces (eV/Å, ±0.009), a distorted molecule. Atoms in the order of the SMILES, hydrogens last

N#Cc1ccc(/C=C/C=C\c2cccs2)cc1:

Energy above the relaxed shape: 5.916 eV

atom x y z Fx Fy Fz
N1 3.754 -2.207 5.181 3.089 -3.411 4.434
C2 3.234 -1.655 4.369 -3.206 4.624 -4.274
C3 2.496 -0.800 3.453 -1.693 -1.095 -1.776
C4 2.656 0.701 3.289 0.654 -6.233 -0.479
C5 1.986 1.238 2.183 5.644 3.683 6.987
C6 1.046 0.576 1.530 -2.150 3.137 -3.533
C7 0.421 1.511 0.601 -3.615 -3.451 -2.648
C8 -0.533 1.225 -0.377 3.225 -8.500 5.156
C9 -1.036 1.979 -1.304 -4.755 2.754 -4.503
C10 -1.990 1.657 -2.287 3.359 1.940 2.585
C11 -2.136 0.424 -2.808 -3.341 -5.830 -2.119
C12 -1.373 -0.709 -2.832 -4.568 -1.826 -2.157
C13 -2.059 -1.964 -3.399 4.694 1.387 2.222
C14 -3.324 -1.865 -3.649 -1.108 4.967 0.543
S15 -3.793 -0.132 -3.412 0.277 -0.178 0.021
C16 0.800 -0.727 1.557 4.727 -2.218 5.780
C17 1.601 -1.562 2.608 -1.895 5.356 -2.747
H18 3.582 0.882 3.848 -0.698 1.600 -0.332
H19 2.322 2.337 2.342 -1.601 -1.288 -2.052
H20 0.608 2.488 0.581 1.614 3.784 0.638
H21 -0.846 0.009 -0.402 0.660 3.297 -0.155
H22 -1.048 3.005 -1.133 0.581 1.903 0.235
H23 -2.417 2.463 -2.766 -1.112 1.554 -0.873
H24 -0.468 -0.605 -2.457 4.381 -0.374 1.258
H25 -1.557 -2.900 -3.526 0.559 -0.207 0.001
H26 -3.916 -2.486 -4.188 -1.837 -1.728 -1.103
H27 0.094 -1.053 0.941 -2.666 -2.151 -2.151
H28 1.210 -2.535 2.506 0.784 -1.498 1.042